## Computed vibrations of COCC/C(O)=C/c1ccncc1, C10H13NO2 (gas phase, harmonic)

Frequencies (harmonic, cm-1): 29, 49, 84, 92, 115, 175, 212, 239, 272, 311, 328, 346, 389, 465, 502, 561, 628, 656, 676, 696, 755, 809, 837, 860, 874, 888, 893, 981, 994, 1005, 1008, 1033, 1092, 1095, 1114, 1159, 1188, 1190, 1207, 1231, 1248, 1254, 1277, 1286, 1362, 1378, 1412, 1424, 1426, 1452, 1468, 1484, 1502, 1513, 1530, 1532, 1592, 1644, 1740, 2999, 3014, 3034, 3050, 3078, 3118, 3152, 3165, 3169, 3181, 3187, 3249, 3640
Zero-point energy: 136.7 kcal/mol
Entropy at 298.15 K (vibrations below 60 cm^-1 counted as 60): 464.4 J/(mol K)
Rotational constants (GHz): 2.391, 0.318, 0.292